# Conformers, computed (gas phase, atoms numbered as in the SMILES, hydrogens last, ±0.4 kJ/mol)

## CO[SiH2]CCCl

conformer: shape | relative energy (kJ/mol)
1: C1-O2-Si3-C4 180°; O2-Si3-C4-C5 57°; Si3-C4-C5-Cl6 179° | 0.00
2: C1-O2-Si3-C4 175°; O2-Si3-C4-C5 -47°; Si3-C4-C5-Cl6 -63° | 1.90
3: C1-O2-Si3-C4 64°; O2-Si3-C4-C5 56°; Si3-C4-C5-Cl6 -178° | 1.99
4: C1-O2-Si3-C4 -180°; O2-Si3-C4-C5 179°; Si3-C4-C5-Cl6 180° | 3.41
5: C1-O2-Si3-C4 66°; O2-Si3-C4-C5 180°; Si3-C4-C5-Cl6 -179° | 4.77

## N[C@H](Nc1cc[nH]c1)c1cc(Cl)c(C(=O)O)c(OCO)c1

1: H22-N1-C2-N3 70°; N1-C2-N3-C4 167°; C2-N3-C4-C5 -163°; N1-C2-C9-C10 -84°; C11-C13-C14-O15 -118°; hydrogen bond O20-H···O15 1.98 Å | 0.00
2: H22-N1-C2-N3 -64°; N1-C2-N3-C4 -54°; C2-N3-C4-C5 148°; N1-C2-C9-C10 164°; C11-C13-C14-O15 -118°; hydrogen bond O20-H···O15 1.97 Å | 1.05
3: H22-N1-C2-N3 -52°; N1-C2-N3-C4 65°; C2-N3-C4-C5 -161°; N1-C2-C9-C10 -161°; C11-C13-C14-O15 -119°; hydrogen bond O20-H···O15 1.97 Å | 7.47
4: H22-N1-C2-N3 72°; N1-C2-N3-C4 166°; C2-N3-C4-C5 -163°; N1-C2-C9-C10 -81°; C11-C13-C14-O15 -121°; hydrogen bond O20-H···O15 1.94 Å | 10.69
5: H22-N1-C2-N3 58°; N1-C2-N3-C4 75°; C2-N3-C4-C5 150°; N1-C2-C9-C10 69°; C11-C13-C14-O15 120°; hydrogen bond O20-H···O15 1.97 Å | 17.38

## C=Cc1nccc(OC(C)=O)n1

1: C1-C2-C3-N4 -180°; C6-C7-O8-C9 47°; C7-O8-C9-C10 -178° | 0.00
2: C1-C2-C3-N4 -1°; C6-C7-O8-C9 -47°; C7-O8-C9-C10 178° | 0.74
3: C1-C2-C3-N4 177°; C6-C7-O8-C9 151°; C7-O8-C9-C10 -34° | 9.67
4: C1-C2-C3-N4 2°; C6-C7-O8-C9 -153°; C7-O8-C9-C10 35° | 10.73